**Calculated electron affinities of radicals (gas phase, 298.15 K, from a machine-learned potential, ±2 kJ/mol)**

radical	anion	electron affinity (kJ/mol)
O=C1[CH]C(Cc2ccccc2)CC=C1	O=C1C=CCC(Cc2ccccc2)[CH-]1	176.3
N#C[CH]C1C=CCCC1[N+](=O)[O-]	N#C[CH-]C1C=CCCC1[N+](=O)[O-]	197.9
[NH]C(CC(F)F)N=O	[NH-]C(CC(F)F)N=O	215.4